Isomers (calculated, isolated molecules, 298.15 K)

**C6H8O2 (±0.18 kcal/mol)**

isomer: enthalpy above the lowest of these (kcal/mol)
- O=C/C=C/C=C/CO: 0.0
- O=C/C=C/C=C\CO: 1.9
- O=C/C=C\C=C\CO: 2.5
- O=C/C=C\C=C/CO: 4.8

**C7H15NOSi (±0.2 kcal/mol)**

- NC(=O)[C@@H]1CC[C@@H]([SiH3])CC1: 0.0
- NC(=O)[C@@H]1CC[C@H]([SiH3])CC1: 1.6

**C9H16O3S (±0.2 kcal/mol)**

- CS(=O)(=O)[C@H]1CC[C@H](O)[C@H]2CC[C@H]21: 0.0
- CS(=O)(=O)[C@H]1CC[C@H](O)[C@@H]2CC[C@@H]21: 0.1
- CS(=O)(=O)[C@H]1CC[C@@H](O)[C@H]2CC[C@H]21: 1.7
- CS(=O)(=O)[C@H]1CC[C@H](O)[C@H]2CC[C@@H]21: 3.8

**C10H19F2NO4S3 (±0.3 kcal/mol)**

- CCS(=O)(=O)[C@]1(S)CS[C@@](C)(C(F)(F)CCO)O[C@@H]1N: 0.0
- CCS(=O)(=O)[C@]1(S)CS[C@](C)(C(F)(F)CCO)O[C@@H]1N: 0.7
- CCS(=O)(=O)[C@]1(S)CS[C@@](C)(C(F)(F)CCO)O[C@H]1N: 0.8

**C9H10 (±0.4 kcal/mol)**

- C#CC1=C[C@H]2CC[C@@H]1C2: 0.0
- C=C/C=C/C=C\C#CC: 11.4
- C#CC/C=C/C(=C)C=C: 22.7
- CC#CC=C=CC1CC1: 39.7
- C#CCC=C=CCC=C: 40.1

**C5H5NO2 (±0.18 kcal/mol)**

- C#CC/C=C/[N+](=O)[O-]: 0.0
- C#CC/C=C\[N+](=O)[O-]: 2.6

**C5H5Br (±0.16 kcal/mol)**

- C#C/C=C\CBr: 0.0
- C#C/C=C/CBr: 0.5

**C7H7FN2S (±0.5 kcal/mol)**

- Fc1ncc2c(n1)SCCC2: 0.0
- N#C[C@](N)(CF)c1cccs1: 22.0